## Geometry, calculated (isolated molecules, Å, at the energy minimum)

37
C13H17F3N2O2
O 0.1487 1.8372 -0.6812
H -0.3198 -1.0642 3.5866
C 1.3509 -1.8809 -3.7658
C 1.3611 0.1720 -1.9735
H -2.5377 -0.4711 1.8225
H 0.9749 -2.3147 1.0051
C -1.9991 1.7464 0.0801
H 1.3679 -2.7127 -4.4575
C 1.4253 1.2789 -0.9559
F -2.0656 3.0658 -0.0605
H -0.2068 1.0572 -3.1420
H 1.9062 0.9139 -0.0467
F -2.8551 1.4180 1.0695
C -0.0470 -0.4393 2.7378
F -2.4649 1.1888 -1.0374
C 0.4736 0.2225 -3.0428
N 2.2100 -1.9482 -2.7458
C -0.5709 1.2533 0.3984
H 1.0386 -0.4801 2.6226
H -0.8692 -0.5570 -0.4873
H 2.0152 2.1098 -1.3427
H 0.0054 1.4162 3.8316
C 0.4670 -0.8243 -3.9541
C -0.6906 -1.0429 1.4955
C 2.1985 -0.9353 -1.8771
H -0.2905 -3.0892 1.9873
C -0.4770 1.0031 2.9461
H -0.4134 2.8597 1.7998
N -0.4611 -0.1729 0.3551
C -0.0798 1.8258 1.7279
H -0.2106 -0.8269 -4.7954
C -0.0968 -2.3992 1.1689
O -2.0743 -1.3055 1.7239
H 2.8910 -1.0160 -1.0462
H -1.5513 1.0622 3.1242
H -0.5617 -2.7977 0.2677
H 1.0090 1.8473 1.6615

Structure: C[C@@]1(O)CCC[C@](OCc2cccnc2)(C(F)(F)F)N1